Distorted molecules: computed positions (Å), displacements from the relaxed shape (Å), forces (kcal/mol/Å, ±0.2) and work on the way back, half of force times distance (kcal/mol); atoms in the order of the SMILES, hydrogens last

# O=C=C(CCO)Cc1ccco1

| atom | x (Å) | y (Å) | z (Å) | dx (Å) | dy (Å) | dz (Å) | Fx (kcal/mol/Å) | Fy (kcal/mol/Å) | Fz (kcal/mol/Å) | work (kcal/mol) |
| --- | --- | --- | --- | --- | --- | --- | --- | --- | --- | --- |
| O1 | -2.882 | 0.987 | -2.257 | 0.043 | 0.071 | 0.077 | 73.0 | -93.1 | 74.6 | -1.1 |
| C2 | -2.162 | 0.214 | -1.580 | 0.049 | -0.088 | 0.069 | -247.6 | 243.4 | -225.5 | 24.6 |
| C3 | -1.389 | -0.383 | -0.922 | 0.033 | 0.025 | -0.050 | 90.5 | -83.4 | 215.7 | 4.9 |
| C4 | -0.413 | -1.212 | -1.367 | -0.024 | 0.106 | 0.127 | 64.8 | -180.1 | -111.5 | 17.4 |
| C5 | 1.042 | -0.804 | -1.459 | 0.019 | -0.075 | 0.029 | -44.6 | 99.2 | -33.4 | 4.6 |
| O6 | 1.118 | 0.593 | -2.156 | 0.041 | 0.077 | -0.003 | 56.2 | -121.3 | -42.5 | 3.5 |
| C7 | -1.528 | -0.384 | 0.580 | 0.016 | -0.139 | -0.048 | -25.2 | 188.4 | -16.4 | 12.9 |
| C8 | -0.306 | 0.160 | 1.192 | -0.003 | -0.129 | -0.062 | 97.6 | 62.5 | 74.3 | 6.5 |
| C9 | 0.590 | -0.128 | 2.298 | 0.099 | 0.014 | 0.033 | -81.3 | 8.7 | -100.6 | 5.6 |
| C10 | 1.634 | 0.724 | 2.382 | 0.064 | -0.072 | 0.017 | -17.5 | 82.1 | -85.2 | 4.2 |
| C11 | 1.388 | 1.702 | 1.337 | 0.040 | -0.022 | -0.068 | 25.5 | -89.2 | 119.4 | 2.6 |
| O12 | 0.260 | 1.539 | 0.789 | 0.054 | 0.103 | 0.072 | -91.9 | -77.7 | -58.3 | 8.6 |
| H13 | -0.446 | -2.335 | -0.648 | -0.061 | -0.066 | 0.307 | 2.2 | 69.2 | -54.7 | 10.7 |
| H14 | -0.814 | -1.437 | -2.562 | -0.147 | 0.093 | -0.036 | 38.5 | -4.1 | 70.8 | 4.3 |
| H15 | 1.493 | -0.673 | -0.551 | 0.093 | -0.031 | -0.085 | 18.0 | 11.2 | 62.1 | 2.0 |
| H16 | 1.714 | -1.370 | -1.979 | 0.027 | 0.026 | 0.055 | 21.1 | -44.3 | -43.1 | 1.5 |
| H17 | 0.622 | 1.060 | -1.590 | 0.040 | -0.081 | 0.025 | -62.5 | 72.9 | 69.7 | 3.3 |
| H18 | -1.830 | -1.195 | 1.052 | -0.077 | 0.017 | -0.037 | -25.6 | -97.1 | 37.7 | 0.5 |
| H19 | -2.378 | 0.443 | 0.840 | 0.008 | 0.035 | -0.020 | 35.4 | -42.6 | -10.9 | 0.5 |
| H20 | 0.441 | -0.974 | 2.810 | 0.109 | 0.051 | -0.049 | -8.3 | -67.7 | 46.7 | 3.3 |
| H21 | 2.387 | 0.759 | 3.069 | -0.008 | -0.019 | 0.016 | 42.2 | -1.5 | 32.3 | -0.1 |
| H22 | 1.933 | 2.512 | 1.114 | 0.059 | -0.094 | 0.022 | 39.3 | 64.8 | -21.2 | 2.1 |

Sum of the work: 122.4 kcal/mol. Energy above the relaxed shape: 127.2 kcal/mol

# C/N=C(/N)CN

| atom | x (Å) | y (Å) | z (Å) | dx (Å) | dy (Å) | dz (Å) | Fx (kcal/mol/Å) | Fy (kcal/mol/Å) | Fz (kcal/mol/Å) | work (kcal/mol) |
| --- | --- | --- | --- | --- | --- | --- | --- | --- | --- | --- |
| C1 | 1.962 | -0.011 | 1.074 | 0.029 | -0.028 | 0.021 | -17.0 | -2.6 | -20.5 | 0.4 |
| N2 | 0.680 | -0.645 | 1.310 | 0.023 | -0.019 | 0.001 | -27.7 | -12.7 | 2.8 | 0.2 |
| C3 | -0.300 | -0.462 | 0.493 | -0.019 | -0.033 | 0.024 | 65.7 | 37.6 | -41.8 | 1.7 |
| N4 | -1.542 | -0.927 | 0.659 | -0.008 | 0.024 | -0.034 | -20.5 | -47.9 | 54.5 | 1.4 |
| C5 | -0.141 | 0.415 | -0.818 | 0.014 | 0.001 | -0.034 | -45.5 | -15.3 | 54.8 | 1.3 |
| N6 | -1.437 | 0.459 | -1.521 | -0.030 | -0.031 | 0.012 | 35.8 | 17.6 | -54.8 | 1.1 |
| H7 | 2.649 | -0.244 | 1.858 | 0.020 | 0.019 | 0.020 | 7.4 | -8.3 | 9.7 | -0.1 |
| H8 | 1.850 | 1.056 | 1.062 | -0.008 | -0.053 | 0.013 | 0.9 | 18.8 | -0.1 | 0.5 |
| H9 | 2.398 | -0.291 | 0.107 | 0.027 | -0.002 | 0.010 | 1.5 | -2.2 | 3.2 | 0.0 |
| H10 | -2.090 | -1.140 | -0.151 | -0.015 | -0.018 | -0.012 | 2.0 | 3.9 | -9.4 | 0.0 |
| H11 | -1.559 | -1.672 | 1.388 | -0.006 | -0.001 | -0.007 | -4.8 | 22.9 | -19.2 | -0.1 |
| H12 | 0.220 | 1.363 | -0.452 | -0.026 | -0.026 | 0.042 | 3.6 | 12.8 | -4.0 | 0.3 |
| H13 | 0.584 | -0.024 | -1.430 | -0.014 | 0.028 | -0.008 | 24.6 | -14.9 | -21.6 | 0.3 |
| H14 | -2.036 | 1.114 | -1.057 | 0.015 | -0.006 | 0.018 | -8.0 | 8.5 | 3.8 | 0.1 |
| H15 | -1.217 | 0.879 | -2.483 | 0.019 | 0.015 | -0.027 | -17.9 | -18.3 | 42.5 | 0.9 |

Sum of the work: 8.0 kcal/mol. Energy above the relaxed shape: 8.2 kcal/mol